Conformers of CCO[C@H]1N[C@H](C(=O)[C@]23CCNC[C@@H]2CCOC3)C[C@@H]2COC[C@@H]21 (calculated, gas phase, atoms numbered as in the SMILES, hydrogens last, ±0.1 kcal/mol)

| conformer | shape | relative energy (kcal/mol) |
| --- | --- | --- |
| 1 | C1-C2-O3-C4 177°; C2-O3-C4-N5 71°; N5-C6-C7-O8 -70°; C6-C7-C9-C10 -60° | 0.00 |
| 2 | C1-C2-O3-C4 179°; C2-O3-C4-N5 71°; N5-C6-C7-O8 -70°; C6-C7-C9-C10 -60° | 0.60 |
| 3 | C1-C2-O3-C4 172°; C2-O3-C4-N5 68°; N5-C6-C7-O8 -121°; C6-C7-C9-C10 -94° | 0.82 |